## Geometry (calculated, gas phase, Å, at the energy minimum)

### CC(C)(C)C/C=N/CS, C7H15NS

24
CC(C)(C)C/C=N/CS C7H15NS
C -0.342 -0.857 1.871
C -0.631 -1.042 0.383
C -1.735 -2.082 0.212
C 0.631 -1.517 -0.332
C -1.127 0.277 -0.245
C -0.145 1.397 -0.152
N 0.476 1.823 -1.176
C 1.439 2.879 -0.959
S 3.135 2.258 -1.117
H -0.062 -1.811 2.320
H -1.221 -0.482 2.399
H 0.481 -0.162 2.039
H -1.958 -2.242 -0.844
H -2.653 -1.764 0.709
H -1.430 -3.037 0.641
H 0.954 -2.477 0.075
H 1.449 -0.805 -0.216
H 0.448 -1.642 -1.399
H -2.051 0.573 0.261
H -1.352 0.112 -1.299
H 0.040 1.831 0.838
H 1.277 3.663 -1.694
H 1.388 3.314 0.045
H 2.987 1.795 -2.363

Rotational constants (GHz): 2.713, 0.588, 0.553

### CC(C)(C)C/C=N/CS(C)(=O)=O, C8H17NO2S

29
CC(C)(C)C/C=N/CS(C)(=O)=O C8H17NO2S
C 0.361 0.779 -1.538
C -0.198 1.782 -0.531
C -0.804 2.968 -1.276
C 0.930 2.273 0.376
C -1.321 1.125 0.301
C -0.847 -0.014 1.137
N -1.106 -1.223 0.829
C -0.500 -2.224 1.669
S 1.053 -2.765 0.955
C 0.594 -3.350 -0.644
O 1.874 -1.599 0.783
O 1.523 -3.866 1.742
H -0.432 0.388 -2.178
H 1.103 1.264 -2.174
H 0.848 -0.056 -1.034
H -0.049 3.456 -1.892
H -1.616 2.644 -1.929
H -1.203 3.707 -0.579
H 0.551 2.949 1.144
H 1.671 2.816 -0.211
H 1.441 1.442 0.863
H -2.101 0.761 -0.368
H -1.754 1.886 0.956
H -0.242 0.222 2.018
H -1.133 -3.105 1.756
H -0.206 -1.877 2.666
H 1.524 -3.592 -1.151
H 0.063 -2.555 -1.161
H -0.025 -4.236 -0.532

Rotational constants (GHz): 1.721, 0.414, 0.398

### CC(C)(C)C/C=N\CS(C)(=O)=O, C8H17NO2S

29
CC(C)(C)C/C=N\CS(C)(=O)=O C8H17NO2S
C 1.588 1.320 -0.983
C 1.918 -0.067 -0.435
C 2.350 -0.978 -1.583
C 3.057 0.046 0.574
C 0.693 -0.650 0.300
C -0.469 -0.944 -0.601
N -1.574 -0.322 -0.749
C -1.831 0.853 0.048
S -2.731 0.433 1.537
C -4.173 -0.381 0.933
O -1.949 -0.522 2.269
O -3.116 1.668 2.154
H 1.329 2.006 -0.175
H 0.753 1.282 -1.685
H 2.449 1.734 -1.508
H 1.594 -1.024 -2.368
H 3.269 -0.602 -2.033
H 2.539 -1.993 -1.229
H 2.766 0.668 1.421
H 3.338 -0.936 0.956
H 3.937 0.494 0.110
H 0.984 -1.600 0.757
H 0.406 0.009 1.117
H -0.359 -1.822 -1.236
H -2.465 1.543 -0.507
H -0.958 1.394 0.420
H -3.863 -1.229 0.329
H -4.722 -0.706 1.813
H -4.761 0.325 0.354

Rotational constants (GHz): 1.765, 0.394, 0.378

### CC(C)(C)C/C=N/C[N+](=O)[O-], C7H14N2O2

25
CC(C)(C)C/C=N/C[N+](=O)[O-] C7H14N2O2
C -1.341 -1.446 -0.645
C -1.339 0.070 -0.457
C -2.769 0.593 -0.566
C -0.472 0.720 -1.532
C -0.809 0.448 0.943
C 0.553 -0.086 1.223
N 1.580 0.665 1.229
C 2.831 0.008 1.466
N 3.608 -0.060 0.173
O 4.797 0.205 0.227
O 3.001 -0.422 -0.820
H -0.329 -1.851 -0.654
H -1.804 -1.702 -1.598
H -1.906 -1.942 0.147
H -3.179 0.372 -1.552
H -3.414 0.128 0.181
H -2.802 1.673 -0.420
H -0.864 0.483 -2.522
H 0.559 0.371 -1.481
H -0.466 1.805 -1.420
H -1.499 0.053 1.694
H -0.780 1.534 1.038
H 0.645 -1.162 1.410
H 3.455 0.575 2.146
H 2.743 -1.034 1.787

Rotational constants (GHz): 2.432, 0.514, 0.478

### CC(C)(C)C/N=C/CBr, C7H14BrN

23
CC(C)(C)C/N=C/CBr C7H14BrN
C 1.040 -0.875 2.164
C 0.396 -0.000 1.093
C -0.469 1.069 1.753
C 1.482 0.658 0.246
C -0.470 -0.909 0.210
N -1.120 -0.165 -0.852
C -0.853 -0.502 -2.043
C -1.460 0.232 -3.186
Br -0.037 1.108 -4.194
H 1.665 -1.650 1.717
H 0.282 -1.362 2.780
H 1.669 -0.272 2.819
H -0.963 1.686 1.005
H 0.144 1.712 2.386
H -1.238 0.613 2.378
H 1.050 1.313 -0.510
H 2.090 -0.094 -0.262
H 2.142 1.254 0.877
H 0.152 -1.722 -0.190
H -1.253 -1.353 0.829
H -0.166 -1.320 -2.287
H -1.949 -0.429 -3.894
H -2.132 1.007 -2.837

Rotational constants (GHz): 2.575, 0.397, 0.377

### CC(C)(C)C/N=C/CC#N, C8H14N2

24
CC(C)(C)C/N=C/CC#N C8H14N2
C -0.519 2.019 -1.778
C -0.118 1.246 -0.524
C 1.351 0.846 -0.616
C -0.345 2.116 0.709
C -0.997 -0.008 -0.454
N -0.690 -0.820 0.711
C -0.352 -2.020 0.507
C -0.026 -2.924 1.667
C 1.289 -3.544 1.506
N 2.330 -4.024 1.352
H 0.077 2.927 -1.870
H -1.571 2.308 -1.740
H -0.362 1.420 -2.676
H 1.528 0.204 -1.482
H 1.978 1.732 -0.720
H 1.670 0.309 0.276
H -0.080 1.580 1.619
H -1.392 2.416 0.785
H 0.261 3.020 0.649
H -2.041 0.302 -0.367
H -0.887 -0.582 -1.385
H -0.286 -2.457 -0.495
H -0.769 -3.720 1.738
H -0.051 -2.345 2.588

Rotational constants (GHz): 2.784, 0.569, 0.537